Geometry of C#C[C@@H]1C[C@@H]1/C=C\Cl, C7H7Cl (computed, gas phase, Å, at the energy minimum)

15
C#C[C@@H]1C[C@@H]1/C=C\Cl
Cl -0.382 -2.556 -2.457
C 0.946 0.792 1.484
H -0.322 2.240 -1.349
C 0.896 1.037 0.068
H 0.515 -0.060 -1.810
H -1.233 1.624 0.110
C -0.633 -1.021 -0.246
C -0.389 1.515 -0.554
H -1.412 -2.990 -0.365
H -0.991 -0.911 0.771
C 0.085 0.115 -0.835
H 1.812 1.412 -0.363
C -0.880 -2.184 -0.843
C 0.976 0.582 2.671
H 1.012 0.404 3.717

Rotational constants (GHz): 3.876, 0.822, 0.736